# Conformers (calculated, isolated molecules, atoms numbered as in the SMILES, hydrogens last, ±0.4 kJ/mol)

## C[C@@H](CC#N)[C@@]12CC[C@H](OC(F)(F)F)[C@]1(/C=N/O)[C@@](F)(C(N)=O)O2

{"conformer": "1", "shape": "C1-C2-C3-C4 -160°; C1-C2-C6-C7 -52°; C8-C9-O10-C11 95°; C9-O10-C11-F12 -56°; C9-C15-C16-N17 29°; hydrogen bond N22-H···N5 2.27 Å", "energy_above_the_lowest_kj_per_mol": 0.00}
{"conformer": "2", "shape": "C1-C2-C3-C4 -66°; C1-C2-C6-C7 50°; C8-C9-O10-C11 99°; C9-O10-C11-F12 -56°; C9-C15-C16-N17 72°", "energy_above_the_lowest_kj_per_mol": 1.80}
{"conformer": "3", "shape": "C1-C2-C3-C4 -64°; C1-C2-C6-C7 -58°; C8-C9-O10-C11 91°; C9-O10-C11-F12 62°; C9-C15-C16-N17 12°", "energy_above_the_lowest_kj_per_mol": 5.82}
{"conformer": "4", "shape": "C1-C2-C3-C4 55°; C1-C2-C6-C7 -55°; C8-C9-O10-C11 91°; C9-O10-C11-F12 -177°; C9-C15-C16-N17 17°", "energy_above_the_lowest_kj_per_mol": 6.14}

## C[C@@H](CC#N)[C@@]12CC[C@H](OC(F)(F)F)[C@]1(/C=N\O)[C@](F)(C(N)=O)O2

{"conformer": "1", "shape": "C1-C2-C3-C4 -64°; C1-C2-C6-C7 54°; C8-C9-O10-C11 91°; C9-O10-C11-F12 62°; C9-C15-C16-N17 65°", "energy_above_the_lowest_kj_per_mol": 0.00}
{"conformer": "2", "shape": "C1-C2-C3-C4 -62°; C1-C2-C6-C7 55°; C8-C9-O10-C11 150°; C9-O10-C11-F12 60°; C9-C15-C16-N17 64°", "energy_above_the_lowest_kj_per_mol": 2.25}
{"conformer": "3", "shape": "C1-C2-C3-C4 48°; C1-C2-C6-C7 51°; C8-C9-O10-C11 107°; C9-O10-C11-F12 -57°; C9-C15-C16-N17 63°", "energy_above_the_lowest_kj_per_mol": 8.34}
{"conformer": "4", "shape": "C1-C2-C3-C4 -65°; C1-C2-C6-C7 51°; C8-C9-O10-C11 112°; C9-O10-C11-F12 -60°; C9-C15-C16-N17 -84°; hydrogen bond N22-H···O18 2.27 Å", "energy_above_the_lowest_kj_per_mol": 10.93}

## C[C@@H](CC#N)NC(=O)C#Cc1nnno1

{"conformer": "1", "shape": "C1-C2-C3-C4 61°; C1-C2-N6-C7 163°; C2-N6-C7-O8 -4°", "energy_above_the_lowest_kj_per_mol": 0.00}
{"conformer": "2", "shape": "C1-C2-C3-C4 -62°; C1-C2-N6-C7 163°; C2-N6-C7-O8 2°", "energy_above_the_lowest_kj_per_mol": 4.26}
{"conformer": "3", "shape": "C1-C2-C3-C4 66°; C1-C2-N6-C7 89°; C2-N6-C7-O8 6°", "energy_above_the_lowest_kj_per_mol": 4.46}
{"conformer": "4", "shape": "C1-C2-C3-C4 -179°; C1-C2-N6-C7 79°; C2-N6-C7-O8 -3°", "energy_above_the_lowest_kj_per_mol": 10.27}
{"conformer": "5", "shape": "C1-C2-C3-C4 -59°; C1-C2-N6-C7 89°; C2-N6-C7-O8 6°", "energy_above_the_lowest_kj_per_mol": 11.16}

## C[C@@H](CC#N)c1[nH]c2c(c1F)[C@@H](Cl)CCC2

{"conformer": "1", "shape": "C1-C2-C3-C4 62°; C1-C2-C6-N7 -60°", "energy_above_the_lowest_kj_per_mol": 0.00}
{"conformer": "2", "shape": "C1-C2-C3-C4 62°; C1-C2-C6-N7 -60°", "energy_above_the_lowest_kj_per_mol": 6.72}
{"conformer": "3", "shape": "C1-C2-C3-C4 -61°; C1-C2-C6-N7 107°", "energy_above_the_lowest_kj_per_mol": 10.56}
{"conformer": "4", "shape": "C1-C2-C3-C4 -58°; C1-C2-C6-N7 -43°", "energy_above_the_lowest_kj_per_mol": 16.82}
{"conformer": "5", "shape": "C1-C2-C3-C4 -176°; C1-C2-C6-N7 -56°", "energy_above_the_lowest_kj_per_mol": 16.82}

## C[C@@H](CC#N)c1cccnc1

{"conformer": "1", "shape": "C1-C2-C3-C4 60°; C1-C2-C6-C7 -45°", "energy_above_the_lowest_kj_per_mol": 0.00}
{"conformer": "2", "shape": "C1-C2-C3-C4 -61°; C1-C2-C6-C7 -58°", "energy_above_the_lowest_kj_per_mol": 1.42}
{"conformer": "3", "shape": "C1-C2-C3-C4 -175°; C1-C2-C6-C7 -57°", "energy_above_the_lowest_kj_per_mol": 3.87}
{"conformer": "4", "shape": "C1-C2-C3-C4 60°; C1-C2-C6-C7 140°", "energy_above_the_lowest_kj_per_mol": 4.94}

## C[C@@H](CC#N)n1cnnc1

{"conformer": "1", "shape": "C1-C2-C3-C4 56°; C1-C2-N6-C7 129°", "energy_above_the_lowest_kj_per_mol": 0.00}
{"conformer": "2", "shape": "C1-C2-C3-C4 -61°; C1-C2-N6-C7 130°", "energy_above_the_lowest_kj_per_mol": 0.16}
{"conformer": "3", "shape": "C1-C2-C3-C4 -174°; C1-C2-N6-C7 -40°", "energy_above_the_lowest_kj_per_mol": 2.54}